Molecules relaxed and distorted, calculated positions (Å). Atoms in the order of the SMILES, hydrogens last

**C#CCCC(=O)/C=C\CN**

Relaxed:
atom x y z
C1 2.529 2.177 -3.626
C2 2.034 1.947 -2.551
C3 1.418 1.634 -1.264
C4 0.779 0.251 -1.275
C5 0.097 -0.083 0.031
O6 0.125 0.683 0.978
C7 -0.591 -1.392 0.080
C8 -1.544 -1.714 0.969
C9 -2.072 -0.838 2.076
N10 -1.234 -0.807 3.274
H11 2.968 2.391 -4.569
H12 2.164 1.687 -0.472
H13 0.664 2.382 -1.023
H14 0.044 0.169 -2.080
H15 1.527 -0.520 -1.477
H16 -0.311 -2.110 -0.681
H17 -1.970 -2.710 0.893
H18 -2.171 0.185 1.722
H19 -3.062 -1.189 2.362
H20 -0.341 -0.400 3.023
H21 -1.057 -1.746 3.605

522 meV higher:
atom x y z
C1 2.529 2.177 -3.626
C2 2.034 1.947 -2.551
C3 1.418 1.634 -1.264
C4 0.779 0.251 -1.275
C5 0.097 -0.083 0.031
O6 0.125 0.683 0.978
C7 -0.591 -1.392 0.080
C8 -1.544 -1.714 0.969
C9 -2.072 -0.838 2.076
N10 -1.234 -0.807 3.274
H11 2.968 2.391 -4.569
H12 2.164 1.687 -0.472
H13 0.514 2.531 -0.975
H14 0.044 0.169 -2.080
H15 1.527 -0.520 -1.477
H16 -0.311 -2.110 -0.681
H17 -1.970 -2.710 0.893
H18 -2.171 0.185 1.722
H19 -3.062 -1.189 2.362
H20 -0.341 -0.400 3.023
H21 -1.057 -1.746 3.605

**CC#C/C(C)=C/c1ccncc1**

Relaxed:
atom x y z
C1 -2.936 -3.674 1.345
C2 -2.123 -2.598 0.792
C3 -1.438 -1.700 0.354
C4 -0.651 -0.649 -0.213
C5 -0.891 -0.371 -1.671
C6 0.201 0.028 0.584
C7 1.099 1.121 0.197
C8 1.309 2.184 1.079
C9 2.165 3.213 0.721
N10 2.838 3.256 -0.433
C11 2.657 2.226 -1.263
C12 1.816 1.152 -1.002
H13 -3.794 -3.878 0.708
H14 -2.353 -4.589 1.435
H15 -3.302 -3.406 2.335
H16 -0.414 -1.131 -2.293
H17 -1.960 -0.414 -1.875
H18 -0.515 0.605 -1.964
H19 0.208 -0.231 1.636
H20 0.798 2.211 2.032
H21 2.323 4.047 1.393
H22 3.220 2.258 -2.187
H23 1.746 0.341 -1.710

384 meV higher:
atom x y z
C1 -2.939 -3.689 1.370
C2 -2.106 -2.584 0.776
C3 -1.427 -1.692 0.367
C4 -0.700 -0.634 -0.175
C5 -0.888 -0.360 -1.643
C6 0.199 0.030 0.579
C7 1.081 1.129 0.200
C8 1.343 2.223 1.112
C9 2.194 3.190 0.726
N10 2.857 3.243 -0.477
C11 2.645 2.218 -1.235
C12 1.813 1.117 -0.987
H13 -3.789 -3.896 0.716
H14 -2.314 -4.555 1.399
H15 -3.328 -3.404 2.336
H16 -0.399 -1.125 -2.287
H17 -1.948 -0.395 -1.893
H18 -0.508 0.634 -1.976
H19 0.176 -0.239 1.636
H20 0.844 2.231 2.051
H21 2.318 4.022 1.380
H22 3.200 2.296 -2.178
H23 1.732 0.354 -1.742

**NC[C@H](CS)CC(=O)O**

2022 meV higher:
atom x y z
N1 1.104 0.873 1.485
C2 0.915 1.393 0.122
C3 -0.024 0.524 -0.713
C4 -1.449 0.543 -0.166
S5 -2.683 -0.173 -1.287
C6 0.612 -0.796 -0.649
C7 0.074 -1.941 0.094
O8 -0.632 -2.876 -0.198
O9 0.518 -1.776 1.340
H10 0.314 1.115 2.069
H11 1.916 1.297 1.914
H12 0.542 2.420 0.123
H13 1.893 1.402 -0.360
H14 -0.058 0.993 -1.700
H15 -1.518 0.036 0.797
H16 -1.774 1.575 -0.021
H17 -2.316 -1.452 -1.127
H18 0.146 -1.279 -1.891
H19 1.596 -0.888 -0.971
H20 0.929 -0.882 1.431

Relaxed:
atom x y z
N1 1.104 0.873 1.485
C2 0.915 1.393 0.122
C3 -0.024 0.524 -0.713
C4 -1.449 0.543 -0.166
S5 -2.683 -0.173 -1.287
C6 0.505 -0.908 -0.935
C7 0.074 -1.941 0.094
O8 -0.632 -2.876 -0.198
O9 0.518 -1.776 1.340
H10 0.314 1.115 2.069
H11 1.916 1.297 1.914
H12 0.542 2.420 0.123
H13 1.893 1.402 -0.360
H14 -0.058 0.993 -1.700
H15 -1.518 0.036 0.797
H16 -1.774 1.575 -0.021
H17 -2.316 -1.452 -1.127
H18 0.146 -1.279 -1.891
H19 1.596 -0.888 -0.971
H20 0.929 -0.882 1.431

**N=C(CCN)CC(=O)O**

1319 meV higher:
atom x y z
N1 1.545 -0.256 -0.866
C2 0.603 0.090 0.019
C3 0.196 -0.711 1.237
C4 -1.214 -1.226 1.119
N5 -1.469 -2.059 -0.034
C6 -0.059 1.405 -0.226
C7 0.573 2.464 -1.163
O8 0.222 3.579 -1.223
O9 1.483 2.030 -2.067
H10 1.954 -1.149 -0.583
H11 0.998 -1.529 1.306
H12 0.418 -0.001 2.089
H13 -1.828 -0.253 0.996
H14 -1.357 -1.745 2.051
H15 -0.854 -2.966 0.080
H16 -1.301 -1.710 -0.841
H17 -0.268 1.976 0.628
H18 -1.007 1.129 -0.681
H19 1.649 1.022 -1.844

Relaxed:
atom x y z
N1 1.534 -0.303 -0.859
C2 0.665 0.094 -0.014
C3 0.258 -0.677 1.207
C4 -1.190 -1.187 1.110
N5 -1.466 -2.093 0.008
C6 -0.071 1.386 -0.263
C7 0.545 2.436 -1.187
O8 0.169 3.576 -1.130
O9 1.455 2.029 -2.063
H10 1.951 -1.190 -0.594
H11 0.933 -1.524 1.340
H12 0.351 -0.032 2.084
H13 -1.873 -0.341 1.035
H14 -1.435 -1.699 2.040
H15 -0.892 -2.923 0.070
H16 -1.267 -1.662 -0.886
H17 -0.289 1.886 0.679
H18 -1.045 1.142 -0.700
H19 1.667 1.083 -1.878

**O=c1cc(O)[nH]c(=O)[nH]1**

281 meV higher:
atom x y z
O1 1.363 2.080 1.101
C2 0.676 1.190 0.632
C3 1.248 -0.015 0.058
C4 0.389 -0.936 -0.436
O5 0.744 -2.118 -0.999
N6 -0.927 -0.783 -0.391
C7 -1.544 0.371 0.088
O8 -2.786 0.540 0.074
N9 -0.646 1.305 0.604
H10 2.315 -0.161 0.064
H11 1.675 -2.222 -0.991
H12 -1.531 -1.455 -0.828
H13 -1.058 2.121 0.995

Relaxed:
atom x y z
O1 1.381 2.102 1.122
C2 0.730 1.201 0.639
C3 1.262 -0.018 0.071
C4 0.410 -0.933 -0.433
O5 0.737 -2.108 -0.993
N6 -0.942 -0.750 -0.426
C7 -1.556 0.379 0.089
O8 -2.756 0.525 0.079
N9 -0.670 1.294 0.599
H10 2.329 -0.161 0.065
H11 1.692 -2.207 -0.981
H12 -1.544 -1.456 -0.815
H13 -1.074 2.133 0.983

**C=C[C@H](CF)O/C=C/[S@@](C)=O**

Relaxed:
atom x y z
C1 0.311 -0.275 3.146
C2 0.311 0.781 2.335
C3 1.123 0.846 1.080
C4 2.068 2.022 1.100
F5 2.913 1.970 0.010
O6 0.277 1.035 -0.060
C7 -0.412 -0.065 -0.431
C8 -1.319 -0.038 -1.405
S9 -2.176 -1.540 -1.763
C10 -1.571 -1.733 -3.445
O11 -1.534 -2.610 -0.962
H12 0.909 -1.150 2.928
H13 -0.290 -0.296 4.044
H14 -0.306 1.645 2.551
H15 1.702 -0.073 0.951
H16 1.508 2.955 1.052
H17 2.674 1.995 2.005
H18 -0.198 -0.994 0.086
H19 -1.611 0.858 -1.935
H20 -1.875 -0.872 -4.038
H21 -0.488 -1.820 -3.404
H22 -2.019 -2.641 -3.844

10822 meV higher:
atom x y z
C1 0.250 -0.379 3.159
C2 0.388 0.813 2.193
C3 1.221 0.888 1.124
C4 2.116 2.151 1.072
F5 2.810 1.974 -0.014
O6 0.369 0.914 -0.180
C7 -0.259 0.073 -0.343
C8 -1.407 -0.049 -1.499
S9 -2.101 -1.490 -1.811
C10 -1.402 -1.719 -3.434
O11 -1.664 -2.693 -1.146
H12 0.889 -1.337 2.825
H13 -0.224 -0.232 4.098
H14 -0.364 1.624 2.614
H15 1.706 -0.182 0.867
H16 1.466 2.926 0.969
H17 2.734 1.958 2.096
H18 -0.301 -1.003 -0.003
H19 -1.631 0.936 -2.035
H20 -1.802 -1.039 -4.133
H21 -0.637 -1.922 -3.533
H22 -2.099 -2.650 -3.847